## Conformers of CO/C=C(/Cl)[C@@]12CC[C@@H]1C[C@@H](OC)CS2 (calculated, isolated molecules, atoms numbered as in the SMILES, hydrogens last, ±0.004 eV)

conformer,shape,energy above the lowest (eV)
1,C1-O2-C3-C4 164°; C3-C4-C6-C7 -131°; C10-C11-O12-C13 -161°,0.000
2,C1-O2-C3-C4 -154°; C3-C4-C6-C7 -128°; C10-C11-O12-C13 -162°,0.005
3,C1-O2-C3-C4 156°; C3-C4-C6-C7 35°; C10-C11-O12-C13 -165°; C4 on C6 axial; C7 on C6 axial; C8 on C9 axial; O12 on C11 equatorial,0.030
4,C1-O2-C3-C4 160°; C3-C4-C6-C7 35°; C10-C11-O12-C13 -73°; C4 on C6 axial; C7 on C6 axial; C8 on C9 axial; O12 on C11 equatorial,0.051
5,C1-O2-C3-C4 154°; C3-C4-C6-C7 36°; C10-C11-O12-C13 -71°; C4 on C6 axial; C7 on C6 axial; C8 on C9 axial; O12 on C11 equatorial,0.052